# Calculated conformers (isolated molecules, atoms numbered as in the SMILES, hydrogens last, ±0.1 kcal/mol)

## CN1CCCN[C@@H]1C(F)(F)F

| conformer | shape | energy above the lowest (kcal/mol) |
| --- | --- | --- |
| 1 | N6-C7-C8-F9 167°; C1 on N2 equatorial; C8 on C7 equatorial | 0.00 |
| 2 | N6-C7-C8-F9 169°; C1 on N2 equatorial; C8 on C7 axial | 0.54 |
| 3 | N6-C7-C8-F9 162°; C1 on N2 equatorial; C8 on C7 equatorial | 0.86 |
| 4 | N6-C7-C8-F9 56°; C1 on N2 axial; C8 on C7 axial | 1.44 |
| 5 | N6-C7-C8-F9 -64° | 3.56 |

## C=C/C=C(/CF)C(=O)c1ccccc1

| conformer | shape | energy above the lowest (kcal/mol) |
| --- | --- | --- |
| 1 | C1-C2-C3-C4 179°; C3-C4-C5-F6 117°; C3-C4-C7-O8 123°; C4-C7-C9-C10 165° | 0.00 |
| 2 | C1-C2-C3-C4 -180°; C3-C4-C5-F6 116°; C3-C4-C7-O8 124°; C4-C7-C9-C10 162° | 0.01 |
| 3 | C1-C2-C3-C4 179°; C3-C4-C5-F6 5°; C3-C4-C7-O8 132°; C4-C7-C9-C10 163° | 0.27 |
| 4 | C1-C2-C3-C4 -177°; C3-C4-C5-F6 121°; C3-C4-C7-O8 -49°; C4-C7-C9-C10 151° | 1.71 |

## C=CCN1CCCO1

| conformer | shape | energy above the lowest (kcal/mol) |
| --- | --- | --- |
| 1 | C1-C2-C3-N4 125°; C2-C3-N4-C5 -73° | 0.00 |
| 2 | C1-C2-C3-N4 -129°; C2-C3-N4-C5 -179° | 0.52 |
| 3 | C1-C2-C3-N4 127°; C2-C3-N4-C5 179° | 0.75 |
| 4 | C1-C2-C3-N4 2°; C2-C3-N4-C5 -174° | 0.96 |
| 5 | C1-C2-C3-N4 121°; C2-C3-N4-C5 -53° | 1.18 |